Distorted molecules: calculated positions (Å) and forces (meV/Å, ±9); atoms in the order of the SMILES, hydrogens last

CC(C)CC(Cl)=C=O

Energy above the relaxed shape: 212 meV

atom x y z Fx Fy Fz
C1 -0.512 1.001 -1.045 -1370 395 1744
C2 0.534 0.483 -0.063 -478 -85 -532
C3 0.952 1.530 0.922 1031 385 264
C4 0.019 -0.736 0.663 753 -386 814
C5 -0.253 -1.905 -0.212 -1255 -556 -313
Cl6 1.014 -2.600 -1.152 276 -94 -126
C7 -1.465 -2.426 -0.407 -1968 -769 185
O8 -2.562 -2.901 -0.502 2814 1205 129
H9 -1.447 1.323 -0.437 1365 -462 -1010
H10 -0.825 0.241 -1.748 17 -47 -225
H11 -0.136 1.875 -1.541 53 370 -464
H12 1.408 0.175 -0.619 325 -98 -279
H13 1.753 1.191 1.591 -164 -124 -171
H14 1.333 2.422 0.435 48 91 -233
H15 0.150 1.855 1.544 -827 148 483
H16 0.771 -1.021 1.419 -140 -112 -262
H17 -0.860 -0.501 1.247 -480 140 -6

CC(=O)N[C@@H](O)CCC(=O)O

Energy above the relaxed shape: 165 meV

atom x y z Fx Fy Fz
C1 2.554 -2.345 -1.847 -1024 -398 -737
C2 1.403 -1.374 -1.840 -807 784 -934
O3 0.781 -1.035 -2.868 836 -619 1165
N4 1.047 -0.841 -0.644 316 -537 568
C5 -0.119 0.017 -0.550 992 603 408
O6 -1.279 -0.634 -0.937 5 -189 -1093
C7 -0.260 0.491 0.890 -937 -348 -985
C8 -1.452 1.436 0.954 -428 -318 1834
C9 -1.612 1.947 2.383 -420 496 -56
O10 -0.909 1.717 3.330 237 -256 -127
O11 -2.698 2.756 2.500 58 -143 -241
H12 2.962 -2.500 -0.876 357 -100 701
H13 2.165 -3.296 -2.241 177 267 183
H14 3.313 -2.013 -2.533 277 239 -208
H15 1.413 -1.216 0.228 -47 40 -567
H16 0.125 0.878 -1.194 -433 -200 20
H17 -1.108 -0.845 -1.881 -328 29 645
H18 -0.433 -0.389 1.529 121 375 -64
H19 0.641 1.005 1.179 306 85 255
H20 -2.415 0.950 0.730 529 86 -243
H21 -1.355 2.312 0.335 97 197 -440
H22 -2.745 3.041 3.423 114 -93 -85

C=C(CO/C=C\C#N)c1ccc(C(F)(F)F)cc1

Energy above the relaxed shape: 660 meV

atom x y z Fx Fy Fz
C1 -1.072 -0.672 2.208 -1427 4394 -9945
C2 -0.113 -0.160 1.316 -1213 -1338 2577
C3 1.330 -0.173 1.745 135 130 -156
O4 1.529 -0.754 3.032 -10 -23 -22
C5 1.631 -2.077 3.167 26 6 -7
C6 1.595 -3.081 2.271 -14 6 -12
C7 1.423 -2.997 0.862 1 2 11
N8 1.305 -2.986 -0.291 4 2 -5
C9 -0.377 0.470 0.002 -333 -138 304
C10 0.375 0.141 -1.128 32 -42 22
C11 0.107 0.742 -2.352 21 9 -13
C12 -0.906 1.685 -2.454 -11 -7 0
C13 -1.234 2.317 -3.773 -12 -15 -19
F14 -0.240 2.190 -4.656 4 -2 5
F15 -2.324 1.764 -4.327 15 8 11
F16 -1.492 3.624 -3.645 -2 10 3
C17 -1.661 2.027 -1.335 -11 39 -11
C18 -1.392 1.425 -0.117 -43 -17 54
H19 -0.896 -1.042 3.065 1288 -2554 5932
H20 -2.122 -0.595 1.751 1463 -394 1251
H21 1.683 0.853 1.849 21 -22 5
H22 1.962 -0.665 1.007 49 -11 -4
H23 1.777 -2.331 4.207 -5 -2 12
H24 1.719 -4.076 2.669 2 -3 4
H25 1.139 -0.621 -1.072 7 -15 0
H26 0.684 0.472 -3.225 -9 2 18
H27 -2.442 2.770 -1.416 13 -14 1
H28 -1.960 1.702 0.761 8 -8 -19

F/C=C/C=C/c1ccccc1

Energy above the relaxed shape: 1040 meV

atom x y z Fx Fy Fz
F1 -2.151 -4.686 1.735 1 7 1
C2 -2.051 -3.384 1.434 -6 -13 11
C3 -0.929 -2.870 0.935 12 23 -18
C4 -0.809 -1.467 0.601 34 -9 -20
C5 0.314 -0.933 0.089 -50 -17 24
C6 0.529 0.465 -0.283 117 34 -54
C7 1.776 0.835 -0.798 -12 12 8
C8 2.040 2.148 -1.170 -51 -110 39
C9 1.057 3.120 -1.032 -231 344 6
C10 -0.190 2.766 -0.520 -2889 2780 420
C11 -0.453 1.455 -0.151 -299 240 66
H12 -2.958 -2.836 1.642 -9 -1 1
H13 -0.082 -3.524 0.770 -3 -2 4
H14 -1.679 -0.846 0.779 -12 14 6
H15 1.161 -1.593 -0.073 1 11 -3
H16 2.543 0.080 -0.906 13 -10 -4
H17 3.011 2.409 -1.565 -11 24 -2
H18 1.256 4.142 -1.319 15 -11 -1
H19 -1.191 3.742 -0.376 3389 -3302 -490
H20 -1.426 1.203 0.244 -9 -18 4

CC(=O)CC[C@@H](N)OC(F)(F)F

Energy above the relaxed shape: 504 meV

atom x y z Fx Fy Fz
C1 1.264 2.044 1.871 -248 1381 -1378
C2 1.418 1.003 0.803 -2415 -2694 4360
O3 1.989 1.118 -0.198 2217 1160 -3871
C4 0.788 -0.396 1.175 -166 1985 766
C5 0.716 -1.322 0.025 -120 -363 -242
C6 -0.204 -0.858 -1.064 -738 -2188 -350
N7 -0.287 -1.819 -2.139 1461 -605 2139
O8 -1.521 -0.711 -0.419 -514 1113 -13
C9 -2.199 0.398 -0.801 -1533 -3173 -1299
F10 -1.638 1.491 -0.478 1116 2321 935
F11 -3.441 0.347 -0.283 834 83 -135
F12 -2.347 0.430 -2.164 -7 15 542
H13 1.393 1.716 2.870 394 -622 784
H14 0.230 2.408 1.826 142 31 -110
H15 1.937 2.871 1.617 -210 -113 316
H16 -0.197 -0.194 1.629 288 -220 -129
H17 1.422 -0.783 1.970 54 -129 102
H18 0.381 -2.288 0.358 -263 -546 175
H19 1.695 -1.467 -0.379 565 -13 -459
H20 0.108 0.067 -1.451 246 1251 -528
H21 -0.849 -1.508 -2.863 -1239 604 -1475
H22 -0.586 -2.746 -1.820 132 719 -129

C=C[C@@H](OC(=O)CNC(C)=O)[S@@](C)=O

Energy above the relaxed shape: 670 meV

atom x y z Fx Fy Fz
C1 1.226 1.682 -4.025 -3728 -7614 7136
C2 0.426 1.839 -2.885 1724 775 -2671
C3 -0.077 0.763 -1.988 256 -71 -294
O4 0.230 1.112 -0.637 -3 68 -74
C5 0.756 0.147 0.137 6 -7 35
O6 0.999 -0.973 -0.222 6 -22 -15
C7 1.016 0.694 1.527 31 11 5
N8 1.139 -0.355 2.501 8 11 -14
C9 0.038 -1.125 2.748 -46 -2 -12
C10 0.271 -2.362 3.571 1 -24 9
O11 -1.058 -0.813 2.316 44 -8 12
S12 -1.901 0.644 -2.211 -41 75 -29
C13 -2.220 -0.473 -0.849 43 -5 -7
O14 -2.474 1.960 -1.849 9 -58 -6
H15 1.497 0.578 -4.189 -90 1926 -274
H16 1.514 2.379 -4.602 1966 4955 -3992
H17 0.102 2.843 -2.640 -130 13 186
H18 0.336 -0.215 -2.231 1 -47 3
H19 0.197 1.357 1.792 1 3 3
H20 1.934 1.280 1.501 -17 -14 -3
H21 2.043 -0.764 2.654 -18 5 -2
H22 0.328 -3.215 2.896 0 9 0
H23 1.189 -2.310 4.151 3 1 2
H24 -0.576 -2.510 4.234 2 10 -5
H25 -1.958 0.000 0.095 -4 3 13
H26 -1.651 -1.391 -0.993 -5 2 0
H27 -3.286 -0.681 -0.878 -17 4 -4

C=CO[C@@H](/C=C/C#N)c1ccc(F)cc1

Energy above the relaxed shape: 1058 meV

atom x y z Fx Fy Fz
C1 0.688 -2.272 1.791 4 -16 21
C2 -0.500 -1.703 1.981 -1 -9 1
O3 -1.223 -0.953 1.105 99 -18 -2
C4 -0.685 -0.790 -0.193 9 -6 71
C5 -1.776 -0.269 -1.080 -161 -62 413
C6 -3.018 -0.010 -0.664 -1287 -625 3867
C7 -4.009 0.500 -1.560 68 -110 368
N8 -4.825 0.909 -2.273 -49 34 -61
C9 0.494 0.162 -0.220 8 -6 -12
C10 0.489 1.302 0.580 -20 -16 -1
C11 1.546 2.200 0.531 0 -9 -2
C12 2.593 1.943 -0.336 12 24 -7
F13 3.616 2.809 -0.389 1 -7 3
C14 2.624 0.826 -1.149 52 1 -26
C15 1.562 -0.069 -1.081 -38 -11 14
H16 1.263 -2.174 0.885 3 5 -11
H17 1.108 -2.850 2.598 -1 2 -3
H18 -1.039 -1.796 2.914 8 4 -12
H19 -0.363 -1.765 -0.577 9 -9 -1
H20 -1.495 -0.087 -2.109 -48 22 -22
H21 -3.405 -0.235 0.664 1353 787 -4625
H22 -0.341 1.479 1.249 -3 4 2
H23 1.567 3.086 1.147 1 18 12
H24 3.466 0.663 -1.807 -20 2 13
H25 1.574 -0.957 -1.701 1 0 2

C=C(C)NC(=O)NC#N

Energy above the relaxed shape: 155 meV

atom x y z Fx Fy Fz
C1 -0.600 -1.147 -1.760 1355 3056 -1802
C2 -0.085 -0.091 -1.128 27 64 -101
C3 0.452 1.117 -1.830 11 0 49
N4 0.024 0.034 0.274 7 25 -10
C5 -0.360 -0.876 1.202 -19 -48 16
O6 -0.858 -1.958 1.010 6 28 -48
N7 -0.128 -0.454 2.533 -3 -29 41
C8 0.431 0.709 2.869 21 48 10
N9 0.922 1.741 3.075 -19 -40 -5
H10 -0.951 -1.938 -1.279 -1405 -3170 1913
H11 -0.630 -1.126 -2.839 21 40 2
H12 -0.093 2.013 -1.531 1 6 -1
H13 0.358 0.999 -2.905 -2 -5 -16
H14 1.505 1.270 -1.588 -9 3 -6
H15 0.428 0.893 0.610 -1 -1 -10
H16 -0.389 -1.116 3.245 5 23 -33